Proton affinities (computed, isolated molecules, 298.15 K, ±2 kJ/mol)

FC(F)(F)c1ncon1

ion formed: atom, proton affinity (kJ/mol)
FC(F)(F)c1noc[nH+]1: N, 775
FC(F)(F)c1nco[nH+]1: N, 754

FC(F)(F)c1ncsn1

FC(F)(F)c1nsc[nH+]1: N, 818
FC(F)(F)c1ncs[nH+]1: N, 793

FC(F)(F)c1nnco1

FC(F)(F)c1n[nH+]co1: N, 802
FC(F)(F)c1[nH+]nco1: N, 801

FC(F)(F)c1nnno1

FC(F)(F)c1[nH+]nno1: N, 734
FC(F)(F)c1n[nH+]no1: N, 704
FC(F)(F)c1nn[nH+]o1: N, 657